# Calculated reaction enthalpies from bond strengths (gas phase, 298.15 K, bond dissociation enthalpies in kJ/mol, machine-learned potential, ±2 kJ/mol)

CS(=O)CC=O + OO → O=CCS(=O)CO + O; broken C-H in CS(=O)CC=O 424.3, O-O in OO 209.5; formed C-O in O=CCS(=O)CO 400.8, H-O in O 496.4; ΔH 633.8 - 897.2 = -263.4 kJ/mol

CCC(=O)OCC(C)C + F → CC(C)COC(=O)CF + C; broken C-C in CCC(=O)OCC(C)C 362.4, F-H in F 570.3; formed C-F in CC(C)COC(=O)CF 437.0, C-H in C 438.0; ΔH 932.7 - 875.0 = 57.7 kJ/mol

FC(F)C(=S)CCl + C → CCl + CC(=S)C(F)F; broken Cl-C in FC(F)C(=S)CCl 253.6, C-H in C 438.0; formed Cl-C in CCl 349.7, C-H in CC(=S)C(F)F 350.0; ΔH 691.6 - 699.7 = -8.1 kJ/mol

CC(=O)C(O)C(C)=O + ClCl → CC(=O)C(O)(Cl)C(C)=O + Cl; broken C-H in CC(=O)C(O)C(C)=O 319.7, Cl-Cl in ClCl 242.0; formed C-Cl in CC(=O)C(O)(Cl)C(C)=O 255.5, H-Cl in Cl 431.1; ΔH 561.7 - 686.6 = -124.9 kJ/mol